**Conformers (calculated, isolated molecules, atoms numbered as in the SMILES, hydrogens last, from a machine-learned potential, ±0.1 kcal/mol)**

CC(C)(C)c1ccnc(Br)n1:

{"conformer": "1", "shape": "C1-C2-C5-C6 0°", "relative_energy_kcal_per_mol": 0.00}
{"conformer": "2", "shape": "C1-C2-C5-C6 -59°", "relative_energy_kcal_per_mol": 0.96}

CC(C)(C)c1ccnc(C=O)n1:

{"conformer": "1", "shape": "C1-C2-C5-C6 0°; N8-C9-C10-O11 180°", "relative_energy_kcal_per_mol": 0.00}
{"conformer": "2", "shape": "C1-C2-C5-C6 52°; N8-C9-C10-O11 179°", "relative_energy_kcal_per_mol": 0.94}